Reaction energies, calculated (gas phase, 298.15 K, ±3 kJ/mol)

reaction: type | reaction enthalpy (kJ/mol) | ΔG (kJ/mol)
COC(=O)CC(C)NC(C)=O + methane, C → CC(=O)NC(C)C + methyl acetate, COC(C)=O: exchange of groups with methane | 16 | 2
COC(=O)CC(C)NC(C)=O + chlorine, ClCl → CC(=O)NC(C)CC(=O)OCCl + hydrogen chloride, Cl: chlorination of a saturated carbon | -117 | -112
COC(=O)c1cncc(N(C)c2nnno2)c1C(C)(C)C + nitric acid, O[N+](=O)[O-] → COC(=O)c1c([N+](=O)[O-])ncc(N(C)c2nnno2)c1C(C)(C)C + water, O: nitration of the aromatic ring with nitric acid | -104 | -97
COC(=O)c1cncc(N(C)c2nnno2)c1C(C)(C)C + chlorine, ClCl → COC(=O)c1c(Cl)ncc(N(C)c2nnno2)c1C(C)(C)C + hydrogen chloride, Cl: chlorination of the aromatic ring | -119 | -117
O=Cc1cc(Cl)nc(CO)n1 + hydrogen cyanide, C#N → N#CC(O)c1cc(Cl)nc(CO)n1: addition of hydrogen cyanide to the carbonyl group | -52 | -5
O=Cc1cc(Cl)nc(CO)n1 + nitric acid, O[N+](=O)[O-] → O=Cc1nc(CO)nc(Cl)c1[N+](=O)[O-] + water, O: nitration of the aromatic ring with nitric acid | -67 | -61
OB(O)c1conn1 + chlorine, ClCl → OB(O)c1nnoc1Cl + hydrogen chloride, Cl: chlorination of the aromatic ring | -92 | -91
OB(O)c1conn1 + nitric acid, O[N+](=O)[O-] → O=[N+]([O-])c1onnc1B(O)O + water, O: nitration of the aromatic ring with nitric acid | -67 | -59